# Geometry (computed, isolated molecules, Å, at the energy minimum)

28
C12H12O4
C 0.8436 -2.5698 -0.9289
H 0.0055 -2.7322 -1.5944
H -1.4522 1.3688 2.2820
H -2.5382 4.5413 -2.0213
O -1.2540 2.2994 -1.8314
C 3.2227 -2.4867 -0.5587
H 1.5235 -1.7660 2.2865
H 4.2330 -2.5830 -0.9301
C -1.0598 -0.6325 1.2809
C -1.1158 0.3272 0.1934
C -0.7939 -2.0788 0.9349
C 0.6098 -2.2405 0.4036
O -1.5311 2.1391 1.6657
O -1.6871 3.8471 -0.2598
C -1.4206 2.6153 -0.6804
O -1.2026 -0.2863 2.4579
H 2.3112 -2.9545 -2.4447
H -1.5127 -2.3995 0.1797
C 2.1439 -2.6955 -1.4088
H 3.8320 -1.9850 1.4388
C 1.6986 -2.0294 1.2509
C 2.9970 -2.1519 0.7734
C -1.3503 1.6357 0.4553
H -0.9706 0.0195 -0.8295
H -2.0108 5.7539 -0.8184
H -0.8123 4.8912 -1.8253
H -0.9428 -2.6671 1.8382
C -1.7661 4.8202 -1.3095

Structure: COC(=O)/C(O)=C/C(=O)Cc1ccccc1

28
C12H12O4
C 1.2290 -2.2908 0.1494
H 1.0629 2.8040 1.7802
O -0.1711 0.2943 3.0160
C -0.9320 1.0596 -1.1434
H -0.4904 2.0476 -1.1342
C -1.4701 -0.9700 -2.3275
H 1.1511 -2.2513 -0.9339
C -1.5204 0.5570 0.0163
O 3.0762 -0.4755 -0.3818
C 2.0286 1.2345 0.8382
H -2.5453 -1.1126 0.8854
C 2.1422 -0.1612 0.3241
C -2.0903 -0.7153 -0.0125
C -0.9015 0.2992 -2.3079
C -2.0703 -1.4731 -1.1777
C -1.4815 1.3342 1.3077
O 3.0644 2.0069 0.4435
H 2.1657 -2.7599 0.4362
H 3.6345 1.4329 -0.0896
H -1.4537 -1.5583 -3.2341
H -1.5293 2.4046 1.1010
H -2.5228 -2.4550 -1.1883
H -2.3116 1.0537 1.9527
H 0.3822 -2.8143 0.5760
C -0.1911 1.0281 2.0564
H -0.4399 0.7003 -3.1992
C 1.0238 1.7433 1.5582
O 1.1605 -0.9626 0.6889

Structure: COC(=O)/C(O)=C\C(=O)Cc1ccccc1

25
C10H10O5
C -1.2445 1.2048 -0.1014
O 0.9030 -0.8130 -0.3687
O 2.5300 -2.0694 2.4959
H 1.9881 0.1622 -1.8452
H 0.4488 1.2326 1.1575
H 1.5170 -1.5094 -2.2226
C -0.7769 -0.4556 1.7311
O -1.8660 -0.9849 1.7409
C -2.3752 1.3551 -2.0198
C -1.3093 2.1886 -2.0591
O -0.6024 2.1109 -0.8967
C 1.5514 -1.4515 1.8042
H 0.2743 -0.2190 -2.1873
H 0.2235 -1.4514 3.4012
C 1.9093 -1.2477 0.3707
C -0.6028 0.9655 1.2197
H -3.1031 1.2163 -2.7990
C 0.3836 -1.1342 2.3787
H -1.0513 1.6067 1.9858
C 1.2007 -0.5810 -1.7563
H 3.2629 -2.1964 1.8759
H -0.9306 2.8753 -2.7928
C -2.3356 0.7121 -0.7384
O 3.0211 -1.4997 -0.0359
H -3.0159 -0.0169 -0.3385

Structure: COC(=O)/C(O)=C\C(=O)Cc1ccco1

18
C6H8O4
H -2.9250 1.3914 -2.9587
O -2.6352 0.9223 -0.5173
H 2.4164 -1.2425 3.6840
H 2.6980 -2.1675 2.1811
H 3.2834 -0.5005 2.3080
O -1.0982 0.1068 1.3711
C -1.9020 1.0794 -2.7772
H -1.9116 0.4466 0.9198
C 1.1454 -0.5439 0.8355
O 1.2244 -0.7069 2.1515
H -1.2151 1.8757 -3.0647
O 2.0370 -0.7693 0.0569
C -1.7147 0.7581 -1.3239
H -1.6609 0.2081 -3.3855
C 2.4963 -1.1878 2.6054
C -0.2007 -0.0317 0.4098
C -0.4198 0.2559 -0.8961
H 0.3824 0.1058 -1.5998

Structure: COC(=O)/C(O)=C/C(C)=O

25
C9H12O4
H 0.5999 -0.3545 5.0882
O 0.6887 -0.4640 2.4711
C 0.0279 0.6562 -0.4416
C 0.6168 -1.6794 -3.3754
C -0.1699 0.3527 2.6765
H -2.2147 0.4173 2.1199
C -1.2603 0.7442 1.7114
H 1.6615 0.5285 -3.0852
H -1.2779 1.8321 1.6358
C 0.4043 0.2508 -1.6725
H 0.3724 -2.7288 -3.4161
O -1.8360 -0.7766 -0.0091
O 1.4502 0.9091 -2.2299
H -1.0266 -1.3181 -1.9265
H 0.6074 1.4522 0.0058
C -0.3530 -0.6979 -3.9495
C -1.0724 0.1072 0.3443
C -0.2219 -0.8300 -2.4483
H 1.6747 -1.4686 -3.4515
C 0.6874 0.6945 4.8181
H 0.4713 1.3294 5.6692
O -0.2891 1.0350 3.8269
H 1.6891 0.8824 4.4416
H -1.2641 -1.0714 -4.3888
H 0.0343 0.1978 -4.4146

Structure: COC(=O)CC(=O)/C=C(/O)C1CC1

28
C10H14O4
O 0.2862 -0.0647 -1.7617
H -0.6504 0.1198 -1.4954
H 2.0209 -1.7513 -2.6923
H 0.9036 -0.5860 1.4560
H -1.1352 0.6756 2.7046
C -3.1388 0.2806 2.0445
C 3.9718 -0.8509 -2.2811
H 2.9451 -2.7365 -1.5335
H -1.5410 -1.0378 2.5184
O -3.3345 1.6049 2.0161
H -4.6961 3.0762 1.8180
H -5.2925 1.6457 2.7068
H 3.8180 1.0735 -1.0798
C 0.9401 -0.3481 -0.6438
C 2.3781 -0.6571 -0.8420
H 2.6209 0.8664 -2.3803
C -1.6714 -0.0461 2.0887
O -1.7781 0.2450 -0.2807
C 0.3285 -0.3473 0.5753
C 2.7621 -1.7282 -1.8962
H -5.1079 1.5724 0.9455
H 4.2356 -0.7861 -3.3333
O -4.0226 -0.5345 2.0249
H 2.8386 -0.8773 0.1197
C 3.2388 0.3505 -1.6486
C -4.7042 1.9936 1.8619
C -1.0714 -0.0303 0.6951
H 4.8559 -1.1221 -1.7068

Structure: COC(=O)CC(=O)/C=C(\O)C1CCC1